Reaction energies, calculated (gas phase, 298.15 K, machine-learned potential, ±0.9 kcal/mol)

reaction,type,reaction enthalpy (kcal/mol),ΔG (kcal/mol),log10 K
CC(=O)OCOC(=N)Cc1ccc(N)cc1 + chlorine (ClCl) → CC(=O)OC(Cl)OC(=N)Cc1ccc(N)cc1 + hydrogen chloride (Cl),chlorination of a saturated carbon,-28.9,-28.1,20.6
CC(=O)OCOC(=N)Cc1ccc(N)cc1 + methane (C) → CC(=N)OCOC(C)=O + Cc1ccc(N)cc1,exchange of groups with methane,3.8,0.0,0.0
CC(=O)OCOC(=N)Cc1ccc(N)cc1 + chlorine (ClCl) → CC(=O)OCOC(=N)Cc1ccc(N)c(Cl)c1 + hydrogen chloride (Cl),chlorination of the aromatic ring,-30.3,-29.4,21.5
CC(=O)OCOC(=N)Cc1ccc(N)cc1 + methane (C) → CC(=O)OCOC=N + CCc1ccc(N)cc1,exchange of groups with methane,10.1,7.1,-5.2
CC(=O)OCOC(=N)Cc1ccc(N)cc1 + chlorine (ClCl) → CC(=O)OCOC(=N)Cc1ccc(N)cc1Cl + hydrogen chloride (Cl),chlorination of the aromatic ring,-26.4,-25.1,18.4
CC(=O)OCOC(=N)Cc1ccc(N)cc1 + chlorine (ClCl) → CC(=O)OCOC(=N)C(Cl)c1ccc(N)cc1 + hydrogen chloride (Cl),chlorination of a saturated carbon,-27.2,-26.1,19.1
CC(=O)OCOC(=N)Cc1ccc(N)cc1 + nitric acid (O[N+](=O)[O-]) → CC(=O)OCOC(=N)Cc1ccc(N)cc1[N+](=O)[O-] + water (O),nitration of the aromatic ring with nitric acid,-27.8,-25.7,18.8
CC(=O)OCOC(=N)Cc1ccc(N)cc1 + water (O) → acetic acid (CC(=O)O) + N=C(Cc1ccc(N)cc1)OCO,hydrolysis of the C(=O)-O bond,-3.0,-4.2,3.1